A distorted molecule, computed positions (Å), displacements from the relaxed shape (Å), forces (meV/Å, ±9) and work on the way back, half of force times distance (meV). Atoms in the order of the SMILES, hydrogens last

CS[C@H]1C(=O)OC[C@H]1[N+](=O)[O-]:

Positions:
C1 -2.036 1.811 -0.694
S2 -0.200 1.426 -0.544
C3 -0.323 -0.115 0.396
C4 -1.010 -1.109 -0.467
O5 -2.113 -1.363 -0.764
O6 0.062 -1.836 -1.046
C7 1.380 -1.460 -0.521
C8 0.962 -0.661 0.753
N9 1.943 0.264 1.276
O10 2.898 0.559 0.527
O11 1.737 0.931 2.208
H12 -2.469 1.997 0.178
H13 -2.447 1.084 -1.310
H14 -1.984 2.690 -1.353
H15 -1.040 0.101 1.231
H16 2.059 -2.265 -0.350
H17 1.803 -0.691 -1.248
H18 0.822 -1.319 1.653

Displacements:
C1 -0.080 -0.027 0.073
S2 0.013 -0.020 -0.003
C3 0.078 -0.034 -0.032
C4 -0.054 0.047 0.026
O5 -0.014 -0.010 0.009
O6 -0.005 0.052 -0.045
C7 0.053 -0.052 -0.010
C8 0.009 0.017 -0.019
N9 -0.015 -0.067 0.052
O10 -0.043 0.041 0.000
O11 0.027 0.044 -0.071
H12 -0.035 -0.008 -0.018
H13 0.018 0.037 -0.001
H14 -0.005 -0.068 -0.008
H15 0.006 0.009 -0.054
H16 0.086 -0.001 0.000
H17 0.032 0.039 -0.013
H18 -0.026 0.045 0.042

Forces:
C1 4178 768 -3886
S2 -1010 582 -219
C3 -3884 2478 1312
C4 3860 -1640 -1147
O5 -1482 289 112
O6 313 -587 350
C7 -1546 3168 -794
C8 1174 -3673 1554
N9 2629 1928 -4735
O10 -6 -1422 -267
O11 -1862 1074 4402
H12 -1799 627 3653
H13 -1025 -1572 -519
H14 -167 49 582
H15 1003 -151 -314
H16 -59 -716 -11
H17 -256 -1251 903
H18 -60 51 -980

Work:
C1 319
S2 12
C3 215
C4 158
O5 -9
O6 24
C7 119
C8 41
N9 207
O10 29
O11 158
H12 4
H13 38
H14 4
H15 -11
H16 2
H17 34
H18 19

Sum of the work: 1362 meV. Energy above the relaxed shape: 1351 meV